## Enthalpies of isomers of C6H10N2O (computed, gas phase, 298.15 K, ±0.008 eV)

isomer: relative enthalpy (eV)
- CCC/C(CC#N)=N\O: 0.014
- CCC/C(CC#N)=N/O: 0.000